Geometry (computed, isolated molecules, Å, at the energy minimum)

**C1CC[C@]23COCCC[C@H]2C[C@@H]3C1, C12H20O**

Rotational constants (GHz): 1.537, 0.614, 0.557

33
C1CC[C@]23COCCC[C@H]2C[C@@H]3C1 C12H20O
H -2.850 -2.493 -0.772
H -0.148 0.947 -2.292
H 0.381 -1.681 -1.472
C -2.357 -2.119 0.133
O -0.951 -2.158 -0.035
C 2.512 -0.012 0.503
H -1.436 1.702 0.226
C -0.465 -1.212 -0.965
H 0.790 2.108 1.243
C 0.002 0.084 -0.322
H -3.062 -0.141 -0.400
H -2.558 -2.821 0.942
H 2.245 1.494 -2.596
H -2.509 0.680 2.088
C 1.962 0.806 -1.798
H -1.226 -1.004 -1.728
H 0.407 2.068 -1.071
H 2.717 2.022 -0.200
H -1.442 -0.710 2.083
C 1.030 -0.043 0.835
H 0.796 -0.948 1.398
H 0.218 1.118 2.598
H 3.907 0.913 -0.854
C -2.898 -0.739 0.500
H 2.102 -0.206 -2.189
C 0.503 1.036 -1.417
H -3.878 -0.880 0.958
C -1.950 0.008 1.434
C 2.856 1.005 -0.579
C -0.927 0.843 0.673
H 2.810 -1.004 0.149
H 3.087 0.179 1.412
C 0.334 1.157 1.516

**C1CC[C@]23COCCC[C@@H]2C[C@@H]3C1, C12H20O**

Rotational constants (GHz): 1.420, 0.650, 0.578

33
C1CC[C@]23COCCC[C@@H]2C[C@@H]3C1 C12H20O
C -0.157 -0.154 -1.299
H -1.137 -1.970 0.633
H -1.453 0.863 1.749
H 0.063 2.468 -0.472
H -2.983 1.389 0.018
H -1.494 1.361 -2.070
H 0.753 -0.041 2.046
C -2.740 0.327 0.113
O 1.912 1.714 -0.298
H 0.723 0.185 -1.845
C 1.717 -1.438 0.753
C 0.575 1.750 0.172
C 0.509 -0.616 1.148
C 2.810 0.924 0.471
C -2.659 -0.270 -1.288
C -0.087 0.389 0.134
H 3.795 -0.964 0.378
H 0.552 2.134 1.201
H 2.749 -0.619 -0.976
H -2.589 -1.360 -1.232
H 2.110 -1.941 1.639
C -1.438 0.196 0.883
H 1.430 -2.228 0.056
H -3.572 -0.040 -1.839
H -1.191 -1.520 2.350
H 2.624 1.079 1.540
H -3.552 -0.130 0.684
C 2.815 -0.565 0.111
H -0.122 -1.246 -1.292
H 3.795 1.333 0.247
C -0.910 -1.183 1.354
C -1.435 0.269 -2.019
H -1.413 -0.094 -3.047

**C1CC[C@]23COCN[C@@H]2CCOC[C@@H]3C1, C12H21NO2**

Rotational constants (GHz): 0.738, 0.684, 0.439

36
C1CC[C@]23COCN[C@@H]2CCOC[C@@H]3C1 C12H21NO2
H 1.776 -0.528 -0.511
O -1.148 -2.160 1.558
H -1.533 -2.603 -1.591
C 2.048 -0.267 1.581
H 1.191 -1.888 0.423
C -0.954 -0.766 -0.907
C -0.671 0.905 -2.822
H -0.627 -1.211 -2.977
C 2.079 1.256 1.572
H -0.522 -0.499 2.491
C 0.234 1.980 -0.893
C -1.836 -2.574 0.410
H 1.626 -0.620 2.524
H 3.062 -0.667 1.530
H -1.992 -0.281 1.528
C -0.301 -0.460 -2.252
H 1.161 1.565 -1.300
H 0.413 3.038 -0.692
H -1.948 -0.284 -0.888
H 0.181 1.551 2.525
H -1.645 0.856 -3.308
C -0.191 -0.244 0.342
H -2.836 -2.102 0.415
N -1.081 -2.219 -0.771
H 0.067 1.197 -3.578
H -1.220 1.629 0.567
C 1.240 -0.801 0.401
H 2.632 1.635 2.432
H -1.942 -3.654 0.464
C 0.660 1.815 1.579
C -0.999 -0.753 1.549
H 2.610 1.601 0.680
C -0.188 1.299 0.408
H 0.679 2.907 1.544
H 0.778 -0.576 -2.179
O -0.805 1.925 -1.854

**C1CC[C@]23CSC[C@H]2C[C@@H]3C1, C10H16S**

Rotational constants (GHz): 2.010, 0.724, 0.701

27
C1CC[C@]23CSC[C@H]2C[C@@H]3C1 C10H16S
H -1.898 -2.178 -1.841
H -0.974 -0.010 -1.870
H 0.736 1.410 -1.641
H 1.436 0.711 2.066
H 2.240 -0.617 0.065
C -2.086 -1.602 -0.934
H 0.218 1.951 2.243
S -1.708 -2.634 0.511
H 0.521 -2.835 -0.385
C 1.283 2.026 0.363
H 1.603 -0.892 -1.548
H 0.529 -2.392 1.333
C -0.387 0.237 1.088
H 2.456 1.414 -1.361
H 0.656 2.881 0.110
C 0.653 1.251 1.526
H 2.235 2.440 0.699
C 1.437 -0.334 -0.623
C -1.547 0.694 0.173
H -2.543 0.589 0.603
H -1.432 1.708 -0.208
C 0.100 -0.740 -0.022
C 1.499 1.167 -0.900
C -1.170 -0.388 -0.865
C 0.047 -2.207 0.373
H -3.142 -1.335 -0.905
H -0.763 -0.313 1.951